# Electron affinities of radicals, computed (isolated molecules, 298.15 K, machine-learned potential, ±0.5 kcal/mol)

{"radical": "CC(C)C[N]c1cccc(C(C)C)c1", "anion": "CC(C)C[N-]c1cccc(C(C)C)c1", "electron_affinity_kcal_per_mol": 39.4}
{"radical": "CC(=O)NC1CCCC(OS([O])(=O)=O)C1", "anion": "CC(=O)NC1CCCC(OS(=O)(=O)[O-])C1", "electron_affinity_kcal_per_mol": 115.2}
{"radical": "CC=CC(=O)[CH]C(C)C", "anion": "CC=CC(=O)[CH-]C(C)C", "electron_affinity_kcal_per_mol": 43.2}
{"radical": "CC(C)(C)[C]1CC(CN)OC1=O", "anion": "CC(C)(C)[C-]1CC(CN)OC1=O", "electron_affinity_kcal_per_mol": 40.7}
{"radical": "CC(C)(C)C1CC(C[NH])OC1=O", "anion": "CC(C)(C)C1CC(C[NH-])OC1=O", "electron_affinity_kcal_per_mol": 31.7}
{"radical": "[NH]S(=O)(=O)C(=CNC(=O)Nc1cnccn1)c1c[nH]nn1", "anion": "[NH-]S(=O)(=O)C(=CNC(=O)Nc1cnccn1)c1c[nH]nn1", "electron_affinity_kcal_per_mol": 85.5}
{"radical": "NS(=O)(=O)C(=C[N]C(=O)Nc1cnccn1)c1c[nH]nn1", "anion": "NS(=O)(=O)C(=C[N-]C(=O)Nc1cnccn1)c1c[nH]nn1", "electron_affinity_kcal_per_mol": 89.6}
{"radical": "NS(=O)(=O)C(=CNC(=O)[N]c1cnccn1)c1c[nH]nn1", "anion": "NS(=O)(=O)C(=CNC(=O)[N-]c1cnccn1)c1c[nH]nn1", "electron_affinity_kcal_per_mol": 85.0}
{"radical": "NS(=O)(=O)C(=CNC(=O)Nc1cnccn1)C1=C[N]N=N1", "anion": "NS(=O)(=O)C(=CNC(=O)Nc1cnccn1)c1c[n-]nn1", "electron_affinity_kcal_per_mol": 89.8}
{"radical": "CCc1cccc([N]CC=O)c1", "anion": "CCc1cccc([N-]CC=O)c1", "electron_affinity_kcal_per_mol": 48.1}
{"radical": "CCc1cccc(N[CH]C=O)c1", "anion": "CCc1cccc(N[CH-]C=O)c1", "electron_affinity_kcal_per_mol": 35.3}
{"radical": "[CH2]C(=O)NCC=C=O", "anion": "[CH2-]C(=O)NCC=C=O", "electron_affinity_kcal_per_mol": 41.6}
{"radical": "CC(=O)[N]CC=C=O", "anion": "CC(=O)[N-]CC=C=O", "electron_affinity_kcal_per_mol": 68.9}
{"radical": "CCC[N]C(=O)C(N)CN", "anion": "CCC[N-]C(=O)C(N)CN", "electron_affinity_kcal_per_mol": 68.4}
{"radical": "CCCNC(=O)[C](N)CN", "anion": "CCCNC(=O)[C-](N)CN", "electron_affinity_kcal_per_mol": 24.1}
{"radical": "CCCNC(=O)C([NH])CN", "anion": "CCCNC(=O)C([NH-])CN", "electron_affinity_kcal_per_mol": 39.0}
{"radical": "CCCNC(=O)C(N)C[NH]", "anion": "CCCNC(=O)C(N)C[NH-]", "electron_affinity_kcal_per_mol": 30.4}
{"radical": "[CH2]S(=O)(=O)C1C=CC1", "anion": "[CH2-]S(=O)(=O)C1C=CC1", "electron_affinity_kcal_per_mol": 52.5}
{"radical": "CS(=O)(=O)[C]1C=CC1", "anion": "CS(=O)(=O)[C-]1C=CC1", "electron_affinity_kcal_per_mol": 42.5}
{"radical": "C[C]([SiH3])C(=O)O", "anion": "C[C-]([SiH3])C(=O)O", "electron_affinity_kcal_per_mol": 49.8}
{"radical": "CC([SiH3])C([O])=O", "anion": "CC([SiH3])C(=O)[O-]", "electron_affinity_kcal_per_mol": 84.1}